A distorted molecule: computed positions (Å) and forces (kcal/mol/Å, ±0.2); atoms in the order of the SMILES, hydrogens last

C=C(/C=C\C)CC:

Energy above the relaxed shape: 75.1 kcal/mol

C1: at (-0.829, 0.781, -1.482); force (69.1, -51.3, -22.3)
C2: at (-0.007, 0.906, -0.444); force (17.8, -38.6, 0.3)
C3: at (1.223, 0.086, -0.383); force (35.7, -59.3, 44.2)
C4: at (1.346, -1.297, -0.548); force (4.3, -7.2, -24.5)
C5: at (0.239, -2.366, -1.095); force (0.6, 217.0, -38.8)
C6: at (-0.298, 1.682, 0.787); force (-174.9, -37.7, -39.6)
C7: at (-0.596, 0.904, 2.072); force (-28.1, -120.6, -150.9)
H8: at (-1.635, 1.366, -1.421); force (-78.3, 41.6, -11.1)
H9: at (-0.572, 0.112, -2.351); force (-11.3, 25.2, 23.3)
H10: at (2.113, 0.422, 0.262); force (-30.5, 5.5, -31.2)
H11: at (2.408, -1.751, -0.391); force (-46.9, 20.5, -1.5)
H12: at (0.402, -2.559, -2.111); force (7.8, -10.1, -31.8)
H13: at (-0.733, -1.777, -1.013); force (22.4, -26.9, -0.7)
H14: at (0.268, -3.134, -0.542); force (2.1, -134.0, 92.6)
H15: at (0.401, 2.305, 0.884); force (138.6, 111.2, 31.1)
H16: at (-1.251, 2.538, 0.558); force (51.8, -62.7, 13.4)
H17: at (-0.877, 1.562, 2.687); force (-29.0, 107.9, 132.5)
H18: at (0.084, 0.111, 2.297); force (20.0, 4.6, 13.8)
H19: at (-1.574, 0.325, 1.887); force (28.9, 15.1, 1.0)